Tautomeric equilibria, calculated (isolated molecules, 298.15 K, from a machine-learned potential, ±1.7 kJ/mol)

tautomer A: tautomer B, ΔH (A to B) (kJ/mol), ΔG (A to B) (kJ/mol), B at equilibrium (%)
CC=C1C=CC(=N)C=C1: C=Cc1ccc(N)cc1, -65.4, -64.9, >99